Bonds broken and formed, calculated (isolated molecules, 298.15 K, bond dissociation enthalpies in kJ/mol, ±2 kJ/mol):

CC(CCO)CCCN + chloromethane (CCl) -> methane (C) + NCCCC(CCl)CCO: ΔH -16 kJ/mol
  broken: H-C in CC(CCO)CCCN 426, C-Cl in chloromethane (CCl) 350
  formed: H-C in methane (C) 438, C-Cl in NCCCC(CCl)CCO 354

Brc1ccnc(-c2ccccc2)c1 + hydrogen chloride (Cl) -> Clc1c(Br)ccnc1-c1ccccc1 + hydrogen ([H][H]): ΔH 86 kJ/mol
  broken: C-H in Brc1ccnc(-c2ccccc2)c1 472, Cl-H in hydrogen chloride (Cl) 431
  formed: C-Cl in Clc1c(Br)ccnc1-c1ccccc1 382, H-H in hydrogen ([H][H]) 435